Tautomeric equilibria (computed, gas phase, 298.15 K, ±2 kJ/mol)

| tautomer A | tautomer B | ΔH (A to B) (kJ/mol) | ΔG (A to B) (kJ/mol) |
| --- | --- | --- | --- |
| O=C(NCO)NCCO | OCCNC(O)=NCO | 59 | 62 |
| O=C(NCO)NCCO | OCCN=C(O)NCO | 55 | 60 |
| CC(=O)ON1CCOC(C(N)=O)C1 | C=C(O)ON1CCOC(C(=N)O)C1 | 151 | 156 |
| CC(=O)ON1CCOC(C(N)=O)C1 | C=C(O)ON1CCOC(C(N)=O)C1 | 97 | 101 |
| CC(=O)ON1CCOC(C(N)=O)C1 | CC(=O)ON1CCOC(=C(N)O)C1 | 103 | 102 |
| CC(=O)ON1CCOC(C(N)=O)C1 | C=C(O)ON1CCOC(=C(N)O)C1 | 198 | 204 |
| CC(=O)NC1CCCC(OC(C)=O)C1 | CC(=O)OC1CCCC(N=C(C)O)C1 | 53 | 54 |
| CC(=O)NC1CCCC(OC(C)=O)C1 | C=C(O)OC1CCCC(N=C(C)O)C1 | 169 | 175 |
| CC(=O)NC1CCCC(OC(C)=O)C1 | C=C(O)OC1CCCC(NC(C)=O)C1 | 114 | 118 |
| CC(=O)NC1CCCC(OC(C)=O)C1 | C=C(O)NC1CCCC(OC(C)=O)C1 | 103 | 107 |
| CCCCCCC(N)=O | CCCCCCC(=N)O | 46 | 45 |
| CCCCCCC(N)=O | CCCCCC=C(N)O | 100 | 97 |
| C=CC(NC(=O)c1ccccc1)N(C)C | C=CC(N=C(O)c1ccccc1)N(C)C | 38 | 41 |
| C#CCCC(=O)C=C(O)COC | C#CCCC(=O)CC(=O)COC | 14 | 13 |
| C#CCCC(=O)C=C(O)COC | C#CCCC(O)=CC(=O)COC | 2 | 3 |
| C#CCCC(=O)C=C(O)COC | C#CCCC(=O)CC(O)=COC | 45 | 42 |
| C#CCCC(=O)C=C(O)COC | C#CCCC(O)=CC(O)=COC | 59 | 59 |
| C#CCNC(=O)c1cccc(-c2ccccc2)c1 | C#CCN=C(O)c1cccc(-c2ccccc2)c1 | 52 | 55 |
| NC(C=O)C(=O)OCC=O | NC(C=O)C(=O)OC=CO | 35 | 33 |
| NC(C=O)C(=O)OCC=O | NC(C=O)=C(O)OC=CO | 81 | 80 |
| NC(C=O)C(=O)OCC=O | N=C(CO)C(=O)OC=CO | 45 | 45 |
| NC(C=O)C(=O)OCC=O | N=C(CO)C(=O)OCC=O | 17 | 17 |
| COC(=O)CC(C)CO | COC(O)=CC(C)CO | 110 | 108 |
| COc1ccc(C=C=CCC(C)=O)cc1 | C=C(O)C=CC=Cc1ccc(OC)cc1 | -33 | -29 |
| COc1ccc(C=C=CCC(C)=O)cc1 | COc1ccc(C=CC=CC(C)=O)cc1 | -76 | -74 |
| COc1ccc(C=C=CCC(C)=O)cc1 | C=C(O)CC=C=Cc1ccc(OC)cc1 | 48 | 50 |
| COc1ccc(C=C=CCC(C)=O)cc1 | COc1ccc(C=C=CC=C(C)O)cc1 | 27 | 29 |
| O=C(COc1ccccc1)OO | OOC(O)=COc1ccccc1 | 96 | 92 |
| Oc1csc(Cc2ccccc2)n1 | OC1=CSC(=Cc2ccccc2)N1 | 87 | 86 |
| Oc1csc(Cc2ccccc2)n1 | O=C1CSC(=Cc2ccccc2)N1 | -9 | -11 |
| Oc1csc(Cc2ccccc2)n1 | OC1=NC(=Cc2ccccc2)SC1 | 26 | 26 |
| Oc1csc(Cc2ccccc2)n1 | O=C1CSC(Cc2ccccc2)=N1 | -6 | -7 |